Distorted molecules: computed positions (Å) and forces (kJ/mol/Å, ±0.9); atoms in the order of the SMILES, hydrogens last

C#C[C@H](/C=C\F)OC=C

Energy above the relaxed shape: 27.3 kJ/mol

16
positions, forces
C 1.420 0.682 -2.066 194.1 128.0 -281.6
C 0.817 0.245 -1.160 -221.5 -125.7 301.1
C -0.008 -0.283 -0.040 -24.0 -186.3 -137.9
C -0.347 -1.796 -0.317 54.7 341.9 13.5
C 0.130 -2.755 0.397 98.2 -197.5 175.7
F 0.954 -2.547 1.464 -32.9 9.4 -51.5
O -1.256 0.343 0.082 -48.8 76.6 10.7
C -1.254 1.611 0.626 -87.3 -147.7 -81.2
C -0.201 2.311 0.947 142.7 -4.3 24.0
H 1.983 1.063 -2.892 -16.1 -9.7 23.9
H 0.523 -0.209 0.880 52.3 3.2 70.6
H -0.977 -1.995 -1.129 -73.7 -25.5 -92.6
H -0.071 -3.817 0.289 0.0 25.5 -13.2
H -2.266 1.965 0.732 -6.0 -0.1 3.7
H -0.374 3.244 1.400 0.1 96.0 36.2
H 0.824 1.963 0.833 -31.6 16.1 -1.4

N/C=C/OCS

Energy above the relaxed shape: 78.3 kJ/mol

13
positions, forces
N -1.841 1.417 1.453 -21.6 14.5 12.9
C -0.551 1.143 0.977 -55.7 24.8 20.2
C -0.180 0.010 0.383 -747.4 79.6 221.7
O 0.961 -0.121 -0.013 988.7 -148.8 -427.3
C 1.211 -0.554 -1.404 -123.8 0.3 91.7
S 0.657 -2.256 -1.721 9.4 21.4 5.1
H -1.840 1.917 2.327 -2.7 -5.3 3.7
H -2.422 0.597 1.528 1.2 0.8 1.2
H 0.162 1.951 1.071 1.2 -2.3 -3.9
H -0.830 -0.847 0.251 -56.3 -4.4 14.7
H 2.256 -0.463 -1.680 1.7 18.6 60.0
H 0.599 0.071 -2.056 4.9 1.0 -0.1
H 1.660 -2.848 -1.064 0.5 -0.1 0.0

C1=C[C@H]([C@H]2CO2)[C@H](c2ccncc2)CC1

Energy above the relaxed shape: 47.3 kJ/mol

30
positions, forces
C 0.387 2.866 -0.850 -0.9 5.9 18.8
C 1.203 1.851 -1.188 -43.7 7.2 52.9
C 1.107 0.446 -0.604 -217.6 140.4 -43.9
C 0.588 -0.522 -1.642 2.1 105.7 -60.4
C -0.343 -0.181 -2.737 123.2 -42.3 50.0
O 1.085 -0.327 -2.969 -49.9 -29.1 0.1
C 0.202 0.474 0.675 -41.6 -50.5 -143.9
C 0.006 -0.924 1.201 84.9 41.4 -25.7
C 1.042 -1.607 1.830 97.5 290.2 -19.2
C 0.844 -2.852 2.313 185.0 -144.7 99.4
N -0.248 -3.540 2.181 -323.6 -7.6 -118.8
C -1.294 -2.911 1.491 271.7 -66.6 116.7
C -1.143 -1.629 0.990 -294.3 -18.2 -70.8
C -1.101 1.260 0.393 76.2 35.5 90.2
C -0.779 2.746 0.128 58.6 -67.6 -58.1
H 0.566 3.864 -1.271 -6.0 -45.8 7.4
H 1.981 2.010 -1.914 14.7 7.1 -11.6
H 2.072 0.137 -0.336 138.7 -52.7 41.9
H 0.615 -1.520 -1.320 -4.0 -131.8 22.6
H -0.647 0.828 -2.839 -43.6 74.1 -3.9
H -0.969 -0.946 -3.164 -2.5 -14.2 -8.2
H 0.759 1.005 1.396 62.5 73.8 96.1
H 1.985 -1.046 2.015 -63.3 -67.2 -12.9
H 1.674 -3.370 2.833 -51.9 36.0 -25.2
H -2.166 -3.508 1.371 -53.9 -16.8 -10.1
H -2.036 -1.175 0.461 123.3 -49.6 63.5
H -1.743 1.163 1.275 -8.1 4.9 -17.1
H -1.621 0.849 -0.454 -19.1 -19.2 -33.5
H -0.550 3.294 1.042 5.4 -11.0 13.0
H -1.647 3.231 -0.303 -19.6 13.0 -9.7